Heats of reaction (computed, gas phase, 298.15 K, ±3 kJ/mol):

reaction,type,heat of reaction (kJ/mol),Gibbs energy of reaction (kJ/mol)
O=[N+]([O-])c1ccc(-c2cc[nH]n2)cc1 + 3 [H][H] ⇌ Nc1ccc(-c2cc[nH]n2)cc1 + 2 O,reduction of the nitro group with hydrogen,-454,-441
O=[N+]([O-])c1ccc(-c2cc[nH]n2)cc1 + ClCl ⇌ O=[N+]([O-])c1ccc(-c2cc(Cl)[nH]n2)cc1 + Cl,chlorination of the aromatic ring,-108,-106
O=[N+]([O-])c1ccc(-c2cc[nH]n2)cc1 + O[N+](=O)[O-] ⇌ O=[N+]([O-])c1ccc(-c2cc([N+](=O)[O-])[nH]n2)cc1 + O,nitration of the aromatic ring with nitric acid,-105,-98
O=[N+]([O-])c1ccc(-c2cc[nH]n2)cc1 + ClCl ⇌ O=[N+]([O-])c1ccc(-c2cc[nH]n2)c(Cl)c1 + Cl,chlorination of the aromatic ring,-109,-105
CS(=O)(=O)C1COc2csnc21 + ClCl ⇌ CS(=O)(=O)C1(Cl)COc2csnc21 + Cl,chlorination of a saturated carbon,-105,-102
CS(=O)(=O)C1COc2csnc21 + ClCl ⇌ CS(=O)(=O)C1COc2c1nsc2Cl + Cl,chlorination of the aromatic ring,-99,-97
CS(=O)(=O)C1COc2csnc21 + O[N+](=O)[O-] ⇌ CS(=O)(=O)C1COc2c1nsc2[N+](=O)[O-] + O,nitration of the aromatic ring with nitric acid,-90,-84
CS(=O)(=O)C1COc2csnc21 + ClCl ⇌ O=S(=O)(CCl)C1COc2csnc21 + Cl,chlorination of a saturated carbon,-95,-92
CC(=O)NN1CCOC(CO)C1 + C ⇌ CC(=O)NN1CCOC(C)C1 + CO,exchange of groups with methane,22,13
CC(=O)NN1CCOC(CO)C1 + ClCl ⇌ CC(=O)NN1CCOC(Cl)(CO)C1 + Cl,chlorination of a saturated carbon,-121,-116
CC(=O)NN1CCOC(CO)C1 + O ⇌ CC(=O)O + NN1CCOC(CO)C1,hydrolysis of the C(=O)-N bond,12,7
CC(=O)NN1CCOC(CO)C1 ⇌ C=C1CN(NC(C)=O)CCO1 + O,loss of water,36,-11
CSc1cnno1 + O[N+](=O)[O-] ⇌ CSc1onnc1[N+](=O)[O-] + O,nitration of the aromatic ring with nitric acid,-100,-94
CSc1cnno1 + OO ⇌ CS(=O)c1cnno1 + O,oxidation of the sulfur atom with hydrogen peroxide,-190,-184
CSc1cnno1 + ClCl ⇌ ClCSc1cnno1 + Cl,chlorination of a saturated carbon,-103,-100
CSc1cnno1 + ClCl ⇌ CSc1onnc1Cl + Cl,chlorination of the aromatic ring,-102,-100
Nc1ccc(CN(C=O)CCl)cc1 + ClCl ⇌ Nc1ccc(CN(C=O)C(Cl)Cl)cc1 + Cl,chlorination of a saturated carbon,-100,-97
Nc1ccc(CN(C=O)CCl)cc1 + O[N+](=O)[O-] ⇌ Nc1ccc(CN(C=O)CCl)cc1[N+](=O)[O-] + O,nitration of the aromatic ring with nitric acid,-133,-126
Nc1ccc(CN(C=O)CCl)cc1 + ClCl ⇌ Nc1ccc(CN(C=O)CCl)cc1Cl + Cl,chlorination of the aromatic ring,-126,-123
Nc1ccc(CN(C=O)CCl)cc1 + ClCl ⇌ Nc1ccc(C(Cl)N(C=O)CCl)cc1 + Cl,chlorination of a saturated carbon,-114,-111
C=CCC=CCC(=O)OC + O ⇌ C=CCC(O)CCC(=O)OC,addition of water to the C=C bond,-52,0
C=CCC=CCC(=O)OC + Br ⇌ COC(=O)CC=CCC(C)Br,addition of hydrogen bromide to the C=C bond,-84,-37
C=CCC=CCC(=O)OC + O ⇌ C=CCCC(O)CC(=O)OC,addition of water to the C=C bond,-52,-2
C=CCC=CCC(=O)OC + ClCl ⇌ C=CCC=CC(Cl)C(=O)OC + Cl,chlorination of a saturated carbon,-108,-106
COC(=O)CCCCCSC + C ⇌ CCCCC(=O)OC + CCSC,exchange of groups with methane,12,2
COC(=O)CCCCCSC + ClCl ⇌ COC(=O)CCC(Cl)CCSC + Cl,chlorination of a saturated carbon,-133,-130
COC(=O)CCCCCSC + OO ⇌ COC(=O)CCCCCS(C)=O + O,oxidation of the sulfur atom with hydrogen peroxide,-218,-209
COC(=O)CCCCCSC + C ⇌ CCCC(=O)OC + CCCSC,exchange of groups with methane,12,1
N#Cc1ncccc1CO + C ⇌ C#N + Cc1ncccc1CO,exchange of groups with methane,24,22
N#Cc1ncccc1CO + ClCl ⇌ N#Cc1nccc(Cl)c1CO + Cl,chlorination of the aromatic ring,-109,-108
N#Cc1ncccc1CO + ClCl ⇌ N#Cc1ncc(Cl)cc1CO + Cl,chlorination of the aromatic ring,-117,-115
N#Cc1ncccc1CO + O ⇌ NC(=O)c1ncccc1CO,addition of water to the C≡N bond,-107,-55